Effects of one substituent, computed (isolated molecules, 298.15 K, ±0.5 kcal/mol):

Bond dissociation enthalpy:

substituent: molecule; product; bond dissociation enthalpy (kcal/mol)
- phenyl: C=CCC(O)Cc1ccccc1; C=CC[CH]O + [CH2]c1ccccc1; 75.2
- ethynyl: C#CCC(O)CC=C; C#C[CH2] + C=CC[CH]O; 76.3
- dimethylamino: C=CCC(O)CN(C)C; C=CC[CH]O + [CH2]N(C)C; 79.7
- cyano: C=CCC(O)CC#N; C=CC[CH]O + [CH2]C#N; 80.7
- formyl: C=CCC(O)CC=O; C=CC[CH]O + [CH2]C=O; 80.9
- acetyl: C=CCC(O)CC(C)=O; C=CC[CH]O + [CH2]C(C)=O; 82.7
- cyclopropyl: C=CCC(O)CC1CC1; C=CC[CH]O + [CH2]C1CC1; 83.6
- carboxy: C=CCC(O)CC(=O)O; C=CC[CH]O + [CH2]C(=O)O; 84.2
- methoxycarbonyl: C=CCC(O)CC(=O)OC; C=CC[CH]O + [CH2]C(=O)OC; 84.6
- tert-butyl: C=CCC(O)CC(C)(C)C; C=CC[CH]O + [CH2]C(C)(C)C; 85.4
- carbamoyl: C=CCC(O)CC(N)=O; C=CC[CH]O + [CH2]C(N)=O; 85.8
- chloro: C=CCC(O)CCl; C=CC[CH]O + [CH2]Cl; 85.8
- acetoxy: C=CCC(O)COC(C)=O; C=CC[CH]O + [CH2]OC(C)=O; 86.3
- ethyl: C=CCC(O)CCC; C=CC[CH]O + [CH2]CC; 86.5
- H: C=CCC(C)O; C=CC[CH]O + [CH3]; 87.2
- aminomethyl: C=CCC(O)CCN; C=CC[CH]O + [CH2]CN; 87.2
- nitro: C=CCC(O)C[N+](=O)[O-]; C=CC[CH]O + [CH2][N+](=O)[O-]; 87.6
- benzyl: C=CCC(O)CCc1ccccc1; C=CC[CH]O + [CH2]Cc1ccccc1; 88.0
- fluoro: C=CCC(O)CF; C=CC[CH]O + [CH2]F; 88.4
- sulfooxy: C=CCC(O)COS(=O)(=O)O; C=CC[CH]O + [CH2]OS(=O)(=O)O; 92.7

substituent: molecule; product; bond dissociation enthalpy (kcal/mol)
- diazomethyl: CC(O)CC=[N+]=[N-]; CC(O)[CH]C=[N+]=[N-] + [H]; 76.0
- vinyl: C=CCC(C)O; C=C[CH]C(C)O + [H]; 87.7
- phenyl: CC(O)Cc1ccccc1; CC(O)[CH]c1ccccc1 + [H]; 90.5
- azido: CC(O)CN=[N+]=[N-]; CC(O)[CH]N=[N+]=[N-] + [H]; 92.5
- acetamido: CC(=O)NCC(C)O; CC(=O)N[CH]C(C)O + [H]; 93.9
- acetyl: CC(=O)CC(C)O; CC(=O)[CH]C(C)O + [H]; 94.3
- methylthio: CSCC(C)O; CS[CH]C(C)O + [H]; 94.6
- mercapto: CC(O)CS; CC(O)[CH]S + [H]; 94.9
- hydroxy: CC(O)CO; CC(O)[CH]O + [H]; 96.3
- peroxycarboxy: CC(O)CC(=O)OO; CC(O)[CH]C(=O)OO + [H]; 96.7
- nitro: CC(O)C[N+](=O)[O-]; CC(O)[CH][N+](=O)[O-] + [H]; 98.7
- methyl: CCC(C)O; C[CH]C(C)O + [H]; 99.3
- chloro: CC(O)CCl; CC(O)[CH]Cl + [H]; 99.4
- acetoxy: CC(=O)OCC(C)O; CC(=O)O[CH]C(C)O + [H]; 99.5
- ethyl: CCCC(C)O; CC[CH]C(C)O + [H]; 99.5
- dimethylphosphoryl: CC(O)CP(C)(C)=O; CC(O)[CH]P(C)(C)=O + [H]; 99.8
- isopropyl: CC(C)CC(C)O; CC(C)[CH]C(C)O + [H]; 99.9
- bromo: CC(O)CBr; CC(O)[CH]Br + [H]; 100.5
- sulfooxy: CC(O)COS(=O)(=O)O; CC(O)[CH]OS(=O)(=O)O + [H]; 101.0
- trifluoromethyl: CC(O)CC(F)(F)F; CC(O)[CH]C(F)(F)F + [H]; 103.7

Proton affinity:

substituent: molecule; product; proton affinity (kcal/mol)
- formyl: O=Cc1cc(Cc2ccccc2)n[nH]1; O=Cc1cc(Cc2ccccc2)[nH+][nH]1; 216.2
- carboxy: O=C(O)c1cc(Cc2ccccc2)n[nH]1; O=C(O)c1cc(Cc2ccccc2)[nH+][nH]1; 217.9
- chloro: Clc1cc(Cc2ccccc2)n[nH]1; Clc1cc(Cc2ccccc2)[nH+][nH]1; 219.2
- carbamoyl: NC(=O)c1cc(Cc2ccccc2)n[nH]1; NC(=O)c1cc(Cc2ccccc2)[nH+][nH]1; 220.9
- ethynyl: C#Cc1cc(Cc2ccccc2)n[nH]1; C#Cc1cc(Cc2ccccc2)[nH+][nH]1; 221.5
- mercapto: Sc1cc(Cc2ccccc2)n[nH]1; Sc1cc(Cc2ccccc2)[nH+][nH]1; 222.1
- H: c1ccc(Cc2cc[nH]n2)cc1; c1ccc(Cc2cc[nH][nH+]2)cc1; 223.0
- oxiranyl: c1ccc(Cc2cc(C3CO3)[nH]n2)cc1; c1ccc(Cc2cc(C3CO3)[nH][nH+]2)cc1; 225.8
- acetoxy: CC(=O)Oc1cc(Cc2ccccc2)n[nH]1; CC(=O)Oc1cc(Cc2ccccc2)[nH+][nH]1; 227.8
- methoxy: COc1cc(Cc2ccccc2)n[nH]1; COc1cc(Cc2ccccc2)[nH+][nH]1; 228.5
- ethyl: CCc1cc(Cc2ccccc2)n[nH]1; CCc1cc(Cc2ccccc2)[nH+][nH]1; 228.6
- amino: Nc1cc(Cc2ccccc2)n[nH]1; Nc1cc(Cc2ccccc2)[nH+][nH]1; 230.9
- aminomethyl: NCc1cc(Cc2ccccc2)n[nH]1; NCc1cc(Cc2ccccc2)[nH+][nH]1; 231.2